## Geometry and vibrations of CO[C@H]1C[C@H](P(C)C)CO[C@@H]1C(=O)O, C9H17O4P, calculated (gas phase, Å, at the energy minimum)

Vibrational wavenumbers, cm⁻¹: 35, 50, 73, 78, 97, 137, 156, 182, 187, 204, 208, 233, 252, 293, 305, 322, 347, 412, 424, 437, 506, 550, 584, 677, 700, 728, 729, 743, 816, 837, 864, 874, 908, 911, 924, 941, 965, 977, 1010, 1074, 1121, 1135, 1152, 1168, 1185, 1202, 1210, 1237, 1246, 1293, 1314, 1319, 1328, 1333, 1360, 1374, 1382, 1392, 1400, 1427, 1464, 1472, 1478, 1482, 1484, 1488, 1505, 1509, 1514, 1841, 2983, 3004, 3030, 3033, 3038, 3043, 3050, 3061, 3067, 3105, 3118, 3119, 3121, 3122, 3127, 3144, 3685
Zero-point energy: 163.6 kcal/mol
Entropy at 298.15 K (vibrations below 60 cm^-1 counted as 60): 526.9 J/(mol K)
Rotational constants (GHz): 0.818, 0.432, 0.345

31
C9H17O4P
C -3.31 1.14 0.94
O -2.21 0.31 0.64
C -0.99 1.02 0.49
C 0.14 0.04 0.72
C 0.16 -1.00 -0.39
P 1.44 -2.34 -0.28
C 0.95 -3.12 1.30
C 2.92 -1.41 0.29
C 0.29 -0.28 -1.72
O -0.76 0.67 -1.94
C -0.90 1.63 -0.91
C 0.20 2.69 -1.00
O 0.52 3.40 -0.08
O 0.75 2.81 -2.22
H -4.18 0.49 1.03
H -3.15 1.67 1.89
H -3.50 1.87 0.15
H -0.94 1.85 1.21
H 1.08 0.60 0.74
H 0.01 -0.41 1.70
H -0.80 -1.53 -0.39
H 1.67 -3.90 1.54
H -0.03 -3.60 1.18
H 0.90 -2.42 2.13
H 3.73 -2.13 0.45
H 2.75 -0.87 1.22
H 3.25 -0.71 -0.47
H 1.26 0.23 -1.77
H 0.23 -0.98 -2.55
H -1.83 2.15 -1.14
H 0.33 2.13 -2.77